Snake of single atoms of Mg, Mg12, calculated

Start (Å):
Mg (-0.01, -0.04, 0.08); Mg (1.21, 1.88, -0.02); Mg (2.94, 2.97, -0.05); Mg (4.75, 1.57, 0.04); Mg (5.84, -0.35, -0.04); Mg (7.09, -2.21, -0.10); Mg (9.08, -2.87, -0.04); Mg (10.64, -1.27, -0.02); Mg (11.70, 0.69, -0.08); Mg (13.11, 2.43, -0.02); Mg (15.03, 2.78, 0.03); Mg (16.66, 0.95, 0.04)

Relaxed: Mg12
Energy released: 470 kcal/mol, ±2%

Heated to 2200 K, 1.5 ps at each temperature: Mg3, Mg2 and 7 Mg

* * *

Star of single atoms of C, C21

Start (Å):
C (0.12, 5.09, 0.13); C (-0.55, 3.67, -0.07); C (-0.82, 2.27, -0.05); C (-1.27, 1.03, -0.02); C (-1.76, -0.52, 0.07); C (-2.30, -1.95, -0.18); C (-2.67, -3.33, 0.03); C (-1.29, -2.77, -0.03); C (-0.08, -2.06, -0.06); C (1.10, -1.29, 0.11); C (2.19, -0.31, -0.05); C (3.46, 0.45, -0.02); C (4.61, 1.40, 0.03); C (2.13, 1.54, -0.02); C (0.71, 1.62, 0.02); C (-2.22, 1.70, 0.06); C (-3.67, 1.67, 0.14); C (-3.34, 0.56, -0.02); C (1.32, -2.89, -0.01); C (2.45, -3.61, -0.12); C (2.19, -1.95, -0.11)

Relaxed: C21
Energy released: 27.2 eV, ±2%

Relaxed positions (Å):
C (-0.67, 4.71, 0.15); C (-0.52, 3.44, 0.12); C (-0.39, 2.08, 0.08); C (-1.60, 1.32, 0.11); C (-2.23, -0.02, 0.10); C (-1.91, -1.31, 0.05); C (-2.22, -2.70, 0.02); C (-0.93, -2.39, -0.03); C (0.49, -2.38, -0.10); C (1.14, -1.16, -0.09); C (2.52, -1.02, -0.15); C (3.08, 0.29, -0.14); C (3.71, 1.44, -0.14); C (2.18, 1.49, -0.06); C (0.94, 1.64, 0.01); C (-2.81, 2.01, 0.18); C (-4.12, 1.70, 0.23); C (-3.63, 0.46, 0.17); C (1.50, -3.30, -0.19); C (2.80, -3.64, -0.27); C (2.96, -2.31, -0.23)

* * *

Table of single atoms of Mg and O, Mg11O11

Start (Å):
O (-4.06, -2.61, -0.07); Mg (-2.09, -2.63, -0.04); O (-0.13, -2.66, 0.02); Mg (1.72, -2.76, -0.06); O (3.54, -2.67, 0.13); Mg (4.08, -1.05, 0.02); O (4.06, 0.70, 0.02); Mg (3.96, 2.76, 0.02); O (2.11, 2.66, -0.04); Mg (0.23, 2.61, 0.02); O (-1.68, 2.61, -0.01); Mg (-3.59, 2.58, -0.01); O (-4.04, 1.14, -0.01); Mg (-3.95, -0.79, 0.05); O (-3.98, -2.72, -1.89); Mg (-4.04, -2.81, -3.93); O (-4.16, 2.62, -2.12); Mg (-4.02, 2.61, -3.97); O (4.09, -2.67, -1.93); Mg (4.04, -2.58, -4.04); O (3.94, 2.55, -2.02); Mg (4.00, 2.67, -4.08)

Relaxed: Mg11O11
Energy released: 631 kcal/mol, ±2%

* * *

Wheel of single atoms of C and H, C13H14

Start (Å):
H (3.18, 0.01, 0.05); C (2.85, 1.02, -0.06); H (2.38, 1.85, -0.00); C (1.59, 2.63, -0.04); H (0.57, 2.98, 0.05); C (-0.51, 3.07, 0.04); H (-1.55, 2.66, -0.10); C (-2.37, 2.02, -0.00); H (-2.84, 1.02, 0.10); C (-3.20, 0.08, 0.05); H (-2.82, -1.06, -0.05); C (-2.24, -1.97, -0.02); H (-1.59, -2.65, 0.01); C (-0.52, -3.02, -0.04); H (0.66, -2.92, 0.04); C (1.55, -2.78, 0.00); H (2.44, -2.00, -0.04); C (2.93, -0.97, -0.03); H (-2.08, 0.10, -0.05); C (-1.07, -0.07, -0.07); H (-0.01, -0.08, 0.05); C (1.06, 0.00, 0.06); H (2.11, -0.04, -0.02); C (-0.05, -2.08, 0.04); H (-0.01, -0.96, -0.01); C (0.01, 0.99, 0.04); H (0.05, 2.02, 0.01)

Relaxed: C7H7, C3H3, C2H2 and CH2
Energy released: 1718 kcal/mol, ±2%

Heated to 2200 K, 1.5 ps at each temperature: C5H5, C3H3, 2 C2H2 and CH2